Enthalpies of isomers, calculated (isolated molecules, 298.15 K, from a machine-learned potential, ±1.1 kJ/mol)

C14H15NO2

isomer: relative enthalpy (kJ/mol)
C[C@@H]1COc2[nH]c([C@@H](O)c3ccccc3)cc21: 0
C[C@@H]1COc2[nH]c([C@H](O)c3ccccc3)cc21: 0

C11H12O4S

CS(=O)(=O)CC(=O)/C=C(\O)c1ccccc1: 0
CS(=O)(=O)CC(=O)/C=C(/O)c1ccccc1: 52

C7H10F3N3O4

O=[N+]([O-])[C@@]1(OC(F)(F)F)CCCCN1/C=N/O: 0
O=[N+]([O-])[C@@]1(OC(F)(F)F)CCCCN1/C=N\O: 15

C7H10O2

C#CC[C@@H]1O[C@@H]1COC: 6
C#CC[C@@H]1O[C@H]1COC: 0

C14H13NO2

CC#C[C@@H]1C(=O)NC(=O)[C@H]1Cc1ccccc1: 0
CC#C[C@@H]1C(=O)NC(=O)[C@@H]1Cc1ccccc1: 6

C16H23N3O3

COC(=O)c1nc2c(nc1CN[C@@H]1CCCCOC1)[C@H](C)C2: 0
COC(=O)c1nc2c(nc1CN[C@@H]1CCCCOC1)[C@@H](C)C2: 5